Computed reaction energies (isolated molecules, 298.15 K, from a machine-learned potential, ±0.8 kcal/mol):

{"reaction": "CC1CC1 + CNC(=O)OCC1CC1 = O=C(NCC1CC1)OCC1CC1 + C", "reaction_enthalpy_kcal_per_mol": -5.0}
{"reaction": "CCCCOC(=O)NCC1CC1 = O=C(NCC1CC1)OCC1CC1 + [H][H]", "reaction_enthalpy_kcal_per_mol": 35.8}
{"reaction": "CC1CC1 + COC(=O)NCC1CC1 = O=C(NCC1CC1)OCC1CC1 + C", "reaction_enthalpy_kcal_per_mol": -5.7}
{"reaction": "O=C(O)NCC1CC1 + OCC1CC1 = O=C(NCC1CC1)OCC1CC1 + O", "reaction_enthalpy_kcal_per_mol": -3.6}
{"reaction": "NCC1CC1 + O=C(O)OCC1CC1 = O=C(NCC1CC1)OCC1CC1 + O", "reaction_enthalpy_kcal_per_mol": -8.8}
{"reaction": "O=C(NCC1CC1)OCC1(Cl)CC1 + Cl = O=C(NCC1CC1)OCC1CC1 + ClCl", "reaction_enthalpy_kcal_per_mol": 29.6}
{"reaction": "O=C(NCC1CC1Cl)OCC1CC1 + Cl = O=C(NCC1CC1)OCC1CC1 + ClCl", "reaction_enthalpy_kcal_per_mol": 29.0}
{"reaction": "CCCCNC(=O)OCC1CC1 = O=C(NCC1CC1)OCC1CC1 + [H][H]", "reaction_enthalpy_kcal_per_mol": 35.7}
{"reaction": "CNC(=O)c1cccc(NC(=O)CC2CC2)c1 + O = O=C(CC1CC1)Nc1cccc(C(=O)O)c1 + CN", "reaction_enthalpy_kcal_per_mol": 6.9}
{"reaction": "CCCCC(=O)Nc1cccc(C(=O)O)c1 = O=C(CC1CC1)Nc1cccc(C(=O)O)c1 + [H][H]", "reaction_enthalpy_kcal_per_mol": 36.2}
{"reaction": "O=C(CC1(Cl)CC1)Nc1cccc(C(=O)O)c1 + Cl = O=C(CC1CC1)Nc1cccc(C(=O)O)c1 + ClCl", "reaction_enthalpy_kcal_per_mol": 30.0}
{"reaction": "O=C(CC1CC1)Nc1cc(C(=O)O)ccc1Cl + Cl = O=C(CC1CC1)Nc1cccc(C(=O)O)c1 + ClCl", "reaction_enthalpy_kcal_per_mol": 30.5}
{"reaction": "O=C(CC1CC1)Nc1ccc(Cl)c(C(=O)O)c1 + Cl = O=C(CC1CC1)Nc1cccc(C(=O)O)c1 + ClCl", "reaction_enthalpy_kcal_per_mol": 24.3}
{"reaction": "Nc1cccc(C(=O)O)c1 + O=C(O)CC1CC1 = O=C(CC1CC1)Nc1cccc(C(=O)O)c1 + O", "reaction_enthalpy_kcal_per_mol": -2.0}
{"reaction": "O=C(CC1CC1)Nc1cc(C(=O)O)cc([N+](=O)[O-])c1 + O = O=C(CC1CC1)Nc1cccc(C(=O)O)c1 + O[N+](=O)[O-]", "reaction_enthalpy_kcal_per_mol": 29.7}
{"reaction": "O=C(CC1CC1)Nc1ccc([N+](=O)[O-])c(C(=O)O)c1 + O = O=C(CC1CC1)Nc1cccc(C(=O)O)c1 + O[N+](=O)[O-]", "reaction_enthalpy_kcal_per_mol": 22.5}
{"reaction": "Nc1cc2c(O)cccc2cc1Cl + Cl = Nc1ccc2cccc(O)c2c1 + ClCl", "reaction_enthalpy_kcal_per_mol": 30.3}
{"reaction": "Nc1ccc2c([N+](=O)[O-])ccc(O)c2c1 + O = Nc1ccc2cccc(O)c2c1 + O[N+](=O)[O-]", "reaction_enthalpy_kcal_per_mol": 28.5}
{"reaction": "Nc1cc(Cl)c2cccc(O)c2c1 + Cl = Nc1ccc2cccc(O)c2c1 + ClCl", "reaction_enthalpy_kcal_per_mol": 29.3}
{"reaction": "Nc1ccc2ccc([N+](=O)[O-])c(O)c2c1 + O = Nc1ccc2cccc(O)c2c1 + O[N+](=O)[O-]", "reaction_enthalpy_kcal_per_mol": 36.0}
{"reaction": "COCC(C)N(C)C + O=CNCS = COCC(C(=O)NCS)N(C)C + C", "reaction_enthalpy_kcal_per_mol": -12.0}
{"reaction": "CCOC + CN(C)CC(=O)NCS = COCC(C(=O)NCS)N(C)C + C", "reaction_enthalpy_kcal_per_mol": -2.8}
{"reaction": "COCC(C(=O)O)N(C)C + NCS = COCC(C(=O)NCS)N(C)C + O", "reaction_enthalpy_kcal_per_mol": -8.9}
{"reaction": "COC(Cl)C(C(=O)NCS)N(C)C + Cl = COCC(C(=O)NCS)N(C)C + ClCl", "reaction_enthalpy_kcal_per_mol": 30.6}
{"reaction": "CN(C)C(COCCl)C(=O)NCS + Cl = COCC(C(=O)NCS)N(C)C + ClCl", "reaction_enthalpy_kcal_per_mol": 31.5}